Conformers, calculated (gas phase, atoms numbered as in the SMILES, hydrogens last, ±0.1 kcal/mol):

CC(C)[C@@H](Cc1nnccc1S(C)(=O)=O)c1ccccc1N(C)C

conformer: shape | energy above the lowest (kcal/mol)
1: C1-C2-C4-C5 -179°; C2-C4-C5-C6 -156°; C4-C5-C6-N7 59°; C10-C11-S12-C13 -104°; C2-C4-C16-C17 -44° | 0.00
2: C1-C2-C4-C5 63°; C2-C4-C5-C6 -144°; C4-C5-C6-N7 60°; C10-C11-S12-C13 -101°; C2-C4-C16-C17 122° | 2.32
3: C1-C2-C4-C5 64°; C2-C4-C5-C6 -175°; C4-C5-C6-N7 -97°; C10-C11-S12-C13 -105°; C2-C4-C16-C17 -89° | 3.04
4: C1-C2-C4-C5 -67°; C2-C4-C5-C6 178°; C4-C5-C6-N7 39°; C10-C11-S12-C13 3°; C2-C4-C16-C17 -85° | 4.38
5: C1-C2-C4-C5 -54°; C2-C4-C5-C6 -157°; C4-C5-C6-N7 -90°; C10-C11-S12-C13 -107°; C2-C4-C16-C17 103° | 5.78

C=CCC(=O)Cc1ccc([N+](=O)[O-])cc1

1: C1-C2-C3-C4 -116°; C2-C3-C4-O5 -107°; C3-C4-C6-C7 69°; C4-C6-C7-C8 -116°; C9-C10-N11-O12 -1° | 0.00
2: C1-C2-C3-C4 120°; C2-C3-C4-O5 70°; C3-C4-C6-C7 60°; C4-C6-C7-C8 70°; C9-C10-N11-O12 -1° | 0.17
3: C1-C2-C3-C4 -127°; C2-C3-C4-O5 -14°; C3-C4-C6-C7 -80°; C4-C6-C7-C8 117°; C9-C10-N11-O12 -1° | 0.19
4: C1-C2-C3-C4 125°; C2-C3-C4-O5 32°; C3-C4-C6-C7 72°; C4-C6-C7-C8 60°; C9-C10-N11-O12 0° | 0.37
5: C1-C2-C3-C4 113°; C2-C3-C4-O5 94°; C3-C4-C6-C7 167°; C4-C6-C7-C8 83°; C9-C10-N11-O12 -178° | 0.41

CN(C)[C@@H]1C[C@@H](Cl)OC1=O

conformer: shape; energy above the lowest (kcal/mol)
1: C1-N2-C4-C5 71°; 0.00
2: C1-N2-C4-C5 -68°; 1.22

CN(C)[C@@H]1C[C@H](Cl)OC1=O

1: C1-N2-C4-C5 69°; 0.00
2: C1-N2-C4-C5 71°; 0.08
3: C1-N2-C4-C5 -176°; 0.70
4: C1-N2-C4-C5 168°; 1.08
5: C1-N2-C4-C5 59°; 1.19